## Calculated conformers of CC(=O)OC/C(=N/O)c1cccs1 (isolated molecules, atoms numbered as in the SMILES, hydrogens last, machine-learned potential, ±0.4 kJ/mol)

conformer: shape | relative energy (kJ/mol)
- 1: C1-C2-O4-C5 -179°; C2-O4-C5-C6 169°; O4-C5-C6-N7 113°; C6-N7-O8-H19 -179°; C5-C6-C9-C10 179° | 0.00
- 2: C1-C2-O4-C5 -178°; C2-O4-C5-C6 169°; O4-C5-C6-N7 114°; C6-N7-O8-H19 -179°; C5-C6-C9-C10 176° | 0.03